Enthalpies of isomers (computed, isolated molecules, 298.15 K)

C11H19Br (±2 kJ/mol)

| isomer | relative enthalpy (kJ/mol) |
| --- | --- |
| Br[C@]12CCCCC[C@@H]1CCCC2 | 0.0 |
| Br[C@H]1CCCC[C@H]2CCCC[C@@H]21 | 7.7 |
| C=C[C@H](Br)C[C@@H](C=C)C(C)(C)C | 139.2 |

C10H13NOS (±1 kJ/mol)

| isomer | relative enthalpy (kJ/mol) |
| --- | --- |
| C/C(=C\[S@](C)=O)c1ccc(N)cc1 | 0.0 |
| C/C(=C/[S@](C)=O)c1ccc(N)cc1 | 2.0 |

C12H14N2O4 (±3 kJ/mol)

| isomer | relative enthalpy (kJ/mol) |
| --- | --- |
| CC(=O)N[C@H](NC(=O)c1ccccc1)OC(C)=O | 0.0 |
| COC(=O)c1cccc(C(=O)NCNC(C)=O)c1 | 19.4 |
| COC(=O)c1cccc(NC(=O)CNC(C)=O)c1 | 23.5 |
| COC(=O)[C@H](NC(C)=O)NC(=O)c1ccccc1 | 32.7 |
| COC(=O)CC(=O)Nc1cccc(NC(C)=O)c1 | 33.5 |
| C[C@H](OC(=O)c1cccc(C=O)c1)C(=O)NCN | 86.1 |
| CN(C)[C@H]1C(=O)OC[C@@H]1c1ccc([N+](=O)[O-])cc1 | 432.8 |
| C=C[C@H](CN)OC(=O)Cc1ccc([N+](=O)[O-])cc1 | 442.7 |
| CN(C)CC(=O)/C=C(\O)c1ccc([N+](=O)[O-])cc1 | 452.6 |
| CN(C)COC(=O)/C=C/c1ccc([N+](=O)[O-])cc1 | 455.1 |
| CC(=O)O/C=C/N(C)Cc1ccc([N+](=O)[O-])cc1 | 471.3 |
| COC(CCC#N)(OC)c1ccc([N+](=O)[O-])cc1 | 487.6 |

C14H23NO2S (±1.2 kJ/mol)

| isomer | relative enthalpy (kJ/mol) |
| --- | --- |
| O/N=C\[C@H]1C[C@H]2CCCC[C@@]23CCC[C@H](O)[C@H]3S1 | 0.0 |
| O/N=C\[C@H]1C[C@H]2CCCC[C@]23CCC[C@H](O)[C@@H]3S1 | 3.6 |
| O/N=C\[C@H]1C[C@@H]2CCCC[C@]23CCC[C@H](O)[C@H]3S1 | 26.8 |
| O/N=C/[C@H]1C[C@H]2CCCC[C@@]23CCC[C@H](O)[C@@H]3S1 | 29.6 |